Heats of reaction, computed (isolated molecules, 298.15 K, ±0.8 kcal/mol)

{"reaction": "CCc1cc(Cc2ccccc2)no1 + ClCl = ClCCc1cc(Cc2ccccc2)no1 + Cl", "delta_h_kcal_per_mol": -27.6, "delta_g_kcal_per_mol": -27.0}
{"reaction": "CCc1cc(Cc2ccccc2)no1 + ClCl = CC(Cl)c1cc(Cc2ccccc2)no1 + Cl", "delta_h_kcal_per_mol": -27.6, "delta_g_kcal_per_mol": -26.6}
{"reaction": "CCc1cc(Cc2ccccc2)no1 + ClCl = CCc1cc(Cc2ccc(Cl)cc2)no1 + Cl", "delta_h_kcal_per_mol": -29.2, "delta_g_kcal_per_mol": -28.6}
{"reaction": "CCc1cc(Cc2ccccc2)no1 + ClCl = CCc1cc(Cc2ccccc2Cl)no1 + Cl", "delta_h_kcal_per_mol": -29.6, "delta_g_kcal_per_mol": -28.7}